## Conformers, computed (isolated molecules, atoms numbered as in the SMILES, hydrogens last, ±0.1 kcal/mol)

### ON[C@@H]1CC[C@H]2CCC[C@H]2S1

conformer,shape,ΔE (kcal/mol)
1,H12-O1-N2-C3 -101°; O1-N2-C3-C4 -162°; N2 on C3 axial; C7 on C6 axial; C9 on C10 equatorial,0.00
2,H12-O1-N2-C3 -50°; O1-N2-C3-C4 180°,0.58
3,H12-O1-N2-C3 123°; O1-N2-C3-C4 -72°,0.69
4,H12-O1-N2-C3 -124°; O1-N2-C3-C4 -48°; N2 on C3 axial; C7 on C6 axial; C9 on C10 equatorial,0.98
5,H12-O1-N2-C3 -122°; O1-N2-C3-C4 -60°; N2 on C3 equatorial; C7 on C6 equatorial; C9 on C10 axial,1.54

### O=C/C=N/CO

conformer,shape,ΔE (kcal/mol)
1,O1-C2-C3-N4 180°; C3-N4-C5-O6 0°; N4-C5-O6-H11 178°,0.00
2,O1-C2-C3-N4 -178°; C3-N4-C5-O6 135°; N4-C5-O6-H11 51°,0.67
3,O1-C2-C3-N4 -180°; C3-N4-C5-O6 179°; N4-C5-O6-H11 1°,1.94
4,O1-C2-C3-N4 -178°; C3-N4-C5-O6 135°; N4-C5-O6-H11 165°,3.73
5,O1-C2-C3-N4 180°; C3-N4-C5-O6 -179°; N4-C5-O6-H11 180°,4.17